Electron affinities of radicals (calculated, isolated molecules, 298.15 K, from a machine-learned potential, ±2 kJ/mol)

{"radical": "N#C[CH]CC(=O)CCO", "anion": "N#C[CH-]CC(=O)CCO", "electron_affinity_kj_per_mol": 196}
{"radical": "N#CC[CH]C(=O)CCO", "anion": "N#CC[CH-]C(=O)CCO", "electron_affinity_kj_per_mol": 271}
{"radical": "N#CCCC(=O)[CH]CO", "anion": "N#CCCC(=O)[CH-]CO", "electron_affinity_kj_per_mol": 256}
{"radical": "N#CCCC(=O)CC[O]", "anion": "N#CCCC(=O)CC[O-]", "electron_affinity_kj_per_mol": 268}
{"radical": "[C]#Cc1coc(C#C)n1", "anion": "[C-]#Cc1coc(C#C)n1", "electron_affinity_kj_per_mol": 326}
{"radical": "[C]#Cc1nc(C#C)co1", "anion": "[C-]#Cc1nc(C#C)co1", "electron_affinity_kj_per_mol": 364}
{"radical": "[NH]C(=O)CC(=O)O", "anion": "[NH-]C(=O)CC(=O)O", "electron_affinity_kj_per_mol": 384}
{"radical": "NC(=O)[CH]C(=O)O", "anion": "NC(=O)[CH-]C(=O)O", "electron_affinity_kj_per_mol": 282}
{"radical": "NC(=O)CC([O])=O", "anion": "NC(=O)CC(=O)[O-]", "electron_affinity_kj_per_mol": 395}
{"radical": "[O]NC1CCCCCN1", "anion": "[O-]NC1CCCCCN1", "electron_affinity_kj_per_mol": 79}
{"radical": "O[N]C1CCCCCN1", "anion": "O[N-]C1CCCCCN1", "electron_affinity_kj_per_mol": 61}
{"radical": "ONC1CCCCC[N]1", "anion": "ONC1CCCCC[N-]1", "electron_affinity_kj_per_mol": 133}